Computed isomers (isolated molecules, 298.15 K, machine-learned potential, ±1.5 kJ/mol):

C12H15NO

{"isomer": "N#CC[C@@H]1CC[C@@H](c2ccco2)CC1", "delta_h_relative_to_the_lowest_isomer_listed_kj_per_mol": 0.0}
{"isomer": "N#CC[C@@H]1CC[C@H](c2ccco2)CC1", "delta_h_relative_to_the_lowest_isomer_listed_kj_per_mol": 11.9}

C6H9ClN2S

{"isomer": "CC(C)(CCl)c1ncsn1", "delta_h_relative_to_the_lowest_isomer_listed_kj_per_mol": 0.0}
{"isomer": "CC(C)(C)c1nc(Cl)ns1", "delta_h_relative_to_the_lowest_isomer_listed_kj_per_mol": 6.3}
{"isomer": "NCNCc1csc(Cl)c1", "delta_h_relative_to_the_lowest_isomer_listed_kj_per_mol": 94.5}

C5H14O2Si

{"isomer": "C[Si](C)(C)CC(O)O", "delta_h_relative_to_the_lowest_isomer_listed_kj_per_mol": 0.0}
{"isomer": "CC(O)(O)[Si](C)(C)C", "delta_h_relative_to_the_lowest_isomer_listed_kj_per_mol": 15.4}
{"isomer": "CC(C)CO[SiH2]CO", "delta_h_relative_to_the_lowest_isomer_listed_kj_per_mol": 61.9}
{"isomer": "C[Si](C)(C)COCO", "delta_h_relative_to_the_lowest_isomer_listed_kj_per_mol": 72.9}
{"isomer": "CCCO[SiH2]COC", "delta_h_relative_to_the_lowest_isomer_listed_kj_per_mol": 106.6}
{"isomer": "CC[C@](O)(C[SiH3])OC", "delta_h_relative_to_the_lowest_isomer_listed_kj_per_mol": 155.2}